# Conformers (calculated, isolated molecules, atoms numbered as in the SMILES, hydrogens last, from a machine-learned potential, ±0.004 eV)

## C[C@H]1CCC[C@@H]2CC[C@H](CCO)S[C@@H]2C1

conformer: shape | ΔE (eV)
1: C8-C9-C10-C11 173°; C9-C10-C11-O12 -62°; C10-C11-O12-H36 169°; C5 on C6 equatorial; C10 on C9 axial; C15 on C14 axial | 0.000
2: C8-C9-C10-C11 169°; C9-C10-C11-O12 77°; C10-C11-O12-H36 -58° | 0.010
3: C8-C9-C10-C11 -174°; C9-C10-C11-O12 -53°; C10-C11-O12-H36 78° | 0.012
4: C8-C9-C10-C11 169°; C9-C10-C11-O12 -63°; C10-C11-O12-H36 175° | 0.042
5: C8-C9-C10-C11 57°; C9-C10-C11-O12 58°; C10-C11-O12-H36 179° | 0.063

## CC(=O)NCC(=O)OC(=O)CCc1ccccc1

1: C1-C2-N4-C5 180°; C2-N4-C5-C6 -67°; N4-C5-C6-O7 157°; C5-C6-O8-C9 -53°; C6-O8-C9-O10 -14° | 0.000
2: C1-C2-N4-C5 167°; C2-N4-C5-C6 -72°; N4-C5-C6-O7 -5°; C5-C6-O8-C9 -164°; C6-O8-C9-O10 -135° | 0.091
3: C1-C2-N4-C5 174°; C2-N4-C5-C6 -144°; N4-C5-C6-O7 -3°; C5-C6-O8-C9 -180°; C6-O8-C9-O10 -48° | 0.097
4: C1-C2-N4-C5 167°; C2-N4-C5-C6 -81°; N4-C5-C6-O7 1°; C5-C6-O8-C9 166°; C6-O8-C9-O10 139° | 0.109
5: C1-C2-N4-C5 179°; C2-N4-C5-C6 -168°; N4-C5-C6-O7 -1°; C5-C6-O8-C9 -171°; C6-O8-C9-O10 -134° | 0.191

## COC(=O)c1cc(NOC(F)(F)F)c([Si](C)(C)C)nn1

1: C1-O2-C3-O4 0°; O2-C3-C5-C6 176°; C6-C7-N8-O9 26°; C7-N8-O9-C10 -122°; N8-O9-C10-F11 -61° | 0.000
2: C1-O2-C3-O4 0°; O2-C3-C5-C6 180°; C6-C7-N8-O9 20°; C7-N8-O9-C10 -123°; N8-O9-C10-F11 60° | 0.000
3: C1-O2-C3-O4 0°; O2-C3-C5-C6 6°; C6-C7-N8-O9 21°; C7-N8-O9-C10 -122°; N8-O9-C10-F11 180° | 0.069

## C=C(/C=C\C1CCC1)COC

1: C1-C2-C3-C4 43°; C3-C4-C5-C6 -111°; C1-C2-C9-O10 -130°; C2-C9-O10-C11 64° | 0.000
2: C1-C2-C3-C4 -174°; C3-C4-C5-C6 139°; C1-C2-C9-O10 -123°; C2-C9-O10-C11 64° | 0.016
3: C1-C2-C3-C4 -45°; C3-C4-C5-C6 -144°; C1-C2-C9-O10 -4°; C2-C9-O10-C11 178° | 0.024
4: C1-C2-C3-C4 180°; C3-C4-C5-C6 -106°; C1-C2-C9-O10 106°; C2-C9-O10-C11 178° | 0.041
5: C1-C2-C3-C4 -178°; C3-C4-C5-C6 151°; C1-C2-C9-O10 -7°; C2-C9-O10-C11 179° | 0.046

## ONc1c(Br)cccc1CNc1cnnnc1

1: H18-O1-N2-C3 135°; O1-N2-C3-C4 120°; C8-C9-C10-N11 -88°; C9-C10-N11-C12 180°; C10-N11-C12-C13 -16° | 0.000
2: H18-O1-N2-C3 -137°; O1-N2-C3-C4 -120°; C8-C9-C10-N11 -20°; C9-C10-N11-C12 -77°; C10-N11-C12-C13 12° | 0.001
3: H18-O1-N2-C3 -132°; O1-N2-C3-C4 -123°; C8-C9-C10-N11 -125°; C9-C10-N11-C12 -174°; C10-N11-C12-C13 -14° | 0.003
4: H18-O1-N2-C3 -137°; O1-N2-C3-C4 -120°; C8-C9-C10-N11 -22°; C9-C10-N11-C12 -66°; C10-N11-C12-C13 175° | 0.003
5: H18-O1-N2-C3 -56°; O1-N2-C3-C4 130°; C8-C9-C10-N11 132°; C9-C10-N11-C12 -57°; C10-N11-C12-C13 159°; hydrogen bond N11-H···O1 2.28 Å | 0.011

## C[Si](C)(C)c1cc(CC#N)[nH]n1

1: C1-Si2-C5-C6 -90°; C6-C7-C8-C9 -176° | 0.000
2: C1-Si2-C5-C6 -56°; C6-C7-C8-C9 175° | 0.005